# Conformers, calculated (gas phase, atoms numbered as in the SMILES, hydrogens last, from a machine-learned potential, ±0.4 kJ/mol)

## N#CCCC(=O)/C=C(\O)Br

| conformer | shape | ΔE (kJ/mol) |
| --- | --- | --- |
| 1 | C2-C3-C4-C5 180°; C3-C4-C5-O6 0°; C4-C5-C7-C8 180°; C7-C8-O9-H16 0°; hydrogen bond O9-H···O6 1.61 Å | 0.0 |
| 2 | C2-C3-C4-C5 70°; C3-C4-C5-O6 19°; C4-C5-C7-C8 -178°; C7-C8-O9-H16 -1°; hydrogen bond O9-H···O6 1.60 Å | 2.5 |
| 3 | C2-C3-C4-C5 70°; C3-C4-C5-O6 27°; C4-C5-C7-C8 -178°; C7-C8-O9-H16 0°; hydrogen bond O9-H···O6 1.60 Å | 2.7 |

## N#CCCC(=O)/C=C(\O)C(F)(F)F

| conformer | shape | ΔE (kJ/mol) |
| --- | --- | --- |
| 1 | C2-C3-C4-C5 180°; C3-C4-C5-O6 0°; C4-C5-C7-C8 180°; C7-C8-O9-H19 0°; C7-C8-C10-F11 0°; hydrogen bond O9-H···O6 1.69 Å | 0.0 |
| 2 | C2-C3-C4-C5 -70°; C3-C4-C5-O6 -12°; C4-C5-C7-C8 179°; C7-C8-O9-H19 0°; C7-C8-C10-F11 122°; hydrogen bond O9-H···O6 1.69 Å | 2.5 |

## N#CCCC(=O)/C=C(/O)C(F)F

| conformer | shape | ΔE (kJ/mol) |
| --- | --- | --- |
| 1 | C2-C3-C4-C5 179°; C3-C4-C5-O6 0°; C4-C5-C7-C8 -176°; C7-C8-O9-H18 -173°; C7-C8-C10-F11 -88° | 0.0 |
| 2 | C2-C3-C4-C5 71°; C3-C4-C5-O6 11°; C4-C5-C7-C8 175°; C7-C8-O9-H18 172°; C7-C8-C10-F11 89° | 1.9 |
| 3 | C2-C3-C4-C5 69°; C3-C4-C5-O6 13°; C4-C5-C7-C8 172°; C7-C8-O9-H18 172°; C7-C8-C10-F11 -155° | 2.0 |
| 4 | C2-C3-C4-C5 71°; C3-C4-C5-O6 11°; C4-C5-C7-C8 -174°; C7-C8-O9-H18 -173°; C7-C8-C10-F11 -92° | 4.1 |

## N#CCCC(=O)/C=C(\O)C1CC1

| conformer | shape | ΔE (kJ/mol) |
| --- | --- | --- |
| 1 | C2-C3-C4-C5 -180°; C3-C4-C5-O6 0°; C4-C5-C7-C8 -180°; C7-C8-O9-H18 0°; C7-C8-C10-C11 -145°; hydrogen bond O9-H···O6 1.64 Å | 0.0 |
| 2 | C2-C3-C4-C5 71°; C3-C4-C5-O6 24°; C4-C5-C7-C8 -178°; C7-C8-O9-H18 -1°; C7-C8-C10-C11 146°; hydrogen bond O9-H···O6 1.63 Å | 2.9 |
| 3 | C2-C3-C4-C5 -180°; C3-C4-C5-O6 2°; C4-C5-C7-C8 180°; C7-C8-O9-H18 0°; C7-C8-C10-C11 -34°; hydrogen bond O9-H···O6 1.64 Å | 8.3 |
| 4 | C2-C3-C4-C5 -71°; C3-C4-C5-O6 -30°; C4-C5-C7-C8 177°; C7-C8-O9-H18 1°; C7-C8-C10-C11 -37°; hydrogen bond O9-H···O6 1.62 Å | 11.1 |